# Computed reaction enthalpies from bond strengths (isolated molecules, 298.15 K, bond dissociation enthalpies in kJ/mol, from a machine-learned potential, ±3 kJ/mol)

COCC(=O)c1nc2c(COC=O)cc(N[Si](C)(C)C)cc2s1 + ClCl (chlorine) -> COCC(=O)c1nc2c(COC=O)c(Cl)c(N[Si](C)(C)C)cc2s1 + Cl (hydrogen chloride)
Broken: C-H in COCC(=O)c1nc2c(COC=O)cc(N[Si](C)(C)C)cc2s1 478.7, Cl-Cl in ClCl (chlorine) 242.0
Formed: C-Cl in COCC(=O)c1nc2c(COC=O)c(Cl)c(N[Si](C)(C)C)cc2s1 407.3, H-Cl in Cl (hydrogen chloride) 431.1
ΔH = 720.7 - 838.4 = -117.7 kJ/mol